Heats of reaction (calculated, isolated molecules, 298.15 K, from a machine-learned potential, ±3 kJ/mol):

{"reaction": "C#Cc1cocn1 + chlorine, ClCl ⇌ C#Cc1coc(Cl)n1 + hydrogen chloride, Cl", "type": "chlorination of the aromatic ring", "heat_of_reaction_kj_per_mol": -106.0, "delta_g_kj_per_mol": -104.1}
{"reaction": "C#Cc1cocn1 + hydrogen, [H][H] ⇌ C=Cc1cocn1", "type": "hydrogenation of the C#C bond to C=C", "heat_of_reaction_kj_per_mol": -185.1, "delta_g_kj_per_mol": -147.6}
{"reaction": "C#Cc1cocn1 + nitric acid, O[N+](=O)[O-] ⇌ C#Cc1coc([N+](=O)[O-])n1 + water, O", "type": "nitration of the aromatic ring with nitric acid", "heat_of_reaction_kj_per_mol": -75.6, "delta_g_kj_per_mol": -70.9}
{"reaction": "C#Cc1cocn1 + methane, C ⇌ acetylene, C#C + Cc1cocn1", "type": "exchange of groups with methane", "heat_of_reaction_kj_per_mol": 19.2, "delta_g_kj_per_mol": 18.3}
{"reaction": "C#Cc1cocn1 + nitric acid, O[N+](=O)[O-] ⇌ C#Cc1ncoc1[N+](=O)[O-] + water, O", "type": "nitration of the aromatic ring with nitric acid", "heat_of_reaction_kj_per_mol": -84.6, "delta_g_kj_per_mol": -79.7}
{"reaction": "C#Cc1cocn1 + chlorine, ClCl ⇌ C#Cc1ncoc1Cl + hydrogen chloride, Cl", "type": "chlorination of the aromatic ring", "heat_of_reaction_kj_per_mol": -104.9, "delta_g_kj_per_mol": -103.3}
{"reaction": "C#Cc1nc(-c2ccccc2)co1 + nitric acid, O[N+](=O)[O-] ⇌ C#Cc1nc(-c2ccccc2)c([N+](=O)[O-])o1 + water, O", "type": "nitration of the aromatic ring with nitric acid", "heat_of_reaction_kj_per_mol": -84.6, "delta_g_kj_per_mol": -78.1}
{"reaction": "C#Cc1nc(-c2ccccc2)co1 + methane, C ⇌ acetylene, C#C + Cc1nc(-c2ccccc2)co1", "type": "exchange of groups with methane", "heat_of_reaction_kj_per_mol": 5.1, "delta_g_kj_per_mol": 3.5}
{"reaction": "C#Cc1nc(-c2ccccc2)co1 + chlorine, ClCl ⇌ C#Cc1nc(-c2ccccc2)c(Cl)o1 + hydrogen chloride, Cl", "type": "chlorination of the aromatic ring", "heat_of_reaction_kj_per_mol": -105.3, "delta_g_kj_per_mol": -102.4}
{"reaction": "C#Cc1nc(-c2ccccc2)co1 + hydrogen, [H][H] ⇌ C=Cc1nc(-c2ccccc2)co1", "type": "hydrogenation of the C#C bond to C=C", "heat_of_reaction_kj_per_mol": -196.0, "delta_g_kj_per_mol": -158.6}
{"reaction": "C#Cc1nc(-c2ccccc2)co1 + nitric acid, O[N+](=O)[O-] ⇌ C#Cc1nc(-c2ccccc2[N+](=O)[O-])co1 + water, O", "type": "nitration of the aromatic ring with nitric acid", "heat_of_reaction_kj_per_mol": -106.6, "delta_g_kj_per_mol": -99.4}
{"reaction": "C#Cc1nc(-c2ccccc2)co1 + chlorine, ClCl ⇌ C#Cc1nc(-c2ccc(Cl)cc2)co1 + hydrogen chloride, Cl", "type": "chlorination of the aromatic ring", "heat_of_reaction_kj_per_mol": -122.9, "delta_g_kj_per_mol": -120.8}